**Reaction enthalpies from bond strengths (calculated, gas phase, 298.15 K, bond dissociation enthalpies in kcal/mol, ±0.5 kcal/mol)**

C=CC(CCl)S(C)=O + [H][H] -> C=CC(C)S(C)=O + Cl
Broken: C-Cl in C=CC(CCl)S(C)=O 82.6, H-H in [H][H] 104.1
Formed: C-H in C=CC(C)S(C)=O 100.8, Cl-H in Cl 103.0
ΔH = 186.7 - 203.8 = -17.1 kcal/mol

C=CC(CN)S(C)=O + C -> CCN + C=CCS(C)=O
Broken: C-C in C=CC(CN)S(C)=O 69.1, C-H in C 104.7
Formed: C-C in CCN 82.5, C-H in C=CCS(C)=O 85.9
ΔH = 173.8 - 168.4 = 5.4 kcal/mol